# Bonds broken and formed (calculated, isolated molecules, 298.15 K, bond dissociation enthalpies in kJ/mol, ±2 kJ/mol)

C=CC=CC(=O)CC + bromine (BrBr) → hydrogen bromide (Br) + C=CC=CC(=O)CCBr: ΔH -43.7 kJ/mol
  broken: H-C in C=CC=CC(=O)CC 424.6, Br-Br in bromine (BrBr) 192.5
  formed: H-Br in hydrogen bromide (Br) 364.7, C-Br in C=CC=CC(=O)CCBr 296.1

C=CC=CC(=O)CC=C + hydrogen peroxide (OO) → vinyl alcohol (C=CO) + C=CCC(=O)C=CO: ΔH -262.3 kJ/mol
  broken: C-C in C=CC=CC(=O)CC=C 485.9, O-O in hydrogen peroxide (OO) 209.5
  formed: C-O in vinyl alcohol (C=CO) 458.8, C-O in C=CCC(=O)C=CO 498.9

C=CCC(=O)C=CCN + hydrogen ([H][H]) → C=CCC(=O)C=C + methylamine (CN): ΔH -21.7 kJ/mol
  broken: C-C in C=CCC(=O)C=CCN 392.6, H-H in hydrogen ([H][H]) 435.4
  formed: C-H in C=CCC(=O)C=C 461.9, C-H in methylamine (CN) 387.8

C=CCC=CC(=O)CC + hydrogen bromide (Br) → bromomethane (CBr) + C=CCC=CC(C)=O: ΔH 20.9 kJ/mol
  broken: C-C in C=CCC=CC(=O)CC 355.3, Br-H in hydrogen bromide (Br) 364.7
  formed: C-Br in bromomethane (CBr) 293.5, C-H in C=CCC=CC(C)=O 405.6

C=CCC=CC(=O)CCO + bromine (BrBr) → O=C(C=CCBr)CCO + C=CBr: ΔH -14.0 kJ/mol
  broken: C-C in C=CCC=CC(=O)CCO 347.1, Br-Br in bromine (BrBr) 192.5
  formed: C-Br in O=C(C=CCBr)CCO 219.7, C-Br in C=CBr 333.9